Heats of reaction, calculated (gas phase, 298.15 K, ±0.02 eV)

reaction	type	heat of reaction (eV)	Gibbs energy of reaction (eV)
CC1CCC(S)C1 + chlorine (ClCl) -> CC1(Cl)CCC(S)C1 + hydrogen chloride (Cl)	chlorination of a saturated carbon	-1.466	-1.431
Cc1ccc(C#N)nc1 + chlorine (ClCl) -> N#Cc1ccc(CCl)cn1 + hydrogen chloride (Cl)	chlorination of a saturated carbon	-1.107	-1.069
Sc1ccc[nH]1 + chlorine (ClCl) -> Sc1cc(Cl)c[nH]1 + hydrogen chloride (Cl)	chlorination of the aromatic ring	-1.166	-1.150
N#CC(O)CC=O -> N#CC=CC=O + water (O)	loss of water	0.305	-0.197
N=C(O)CN + methane (C) -> ethylamine (CCN) + N=CO	exchange of groups with methane	0.392	0.308
c1n[nH]c2c1NCC2 + chlorine (ClCl) -> ClC1CNc2cn[nH]c21 + hydrogen chloride (Cl)	chlorination of a saturated carbon	-1.290	-1.272
CC(=N)COC(F)(F)F + hydrogen ([H][H]) -> CC(N)COC(F)(F)F	hydrogenation of the C=N bond	-0.994	-0.602
O=S(=O)(O)OCF + chlorine (ClCl) -> O=S(=O)(O)OC(F)Cl + hydrogen chloride (Cl)	chlorination of a saturated carbon	-1.152	-1.129
C[Si](C)(C)CON=O + chlorine (ClCl) -> C[Si](C)(C)C(Cl)ON=O + hydrogen chloride (Cl)	chlorination of a saturated carbon	-1.369	-1.326
CC1CCCC(O)C1 + chlorine (ClCl) -> CC1CC(O)CC(Cl)C1 + hydrogen chloride (Cl)	chlorination of a saturated carbon	-1.382	-1.356
O=C(CO)NCC1CC1 + hydrogen ([H][H]) -> CC(C)CNC(=O)CO	opening of the three-membered ring with hydrogen	-1.650	-1.311